# Bonds broken and formed, computed (isolated molecules, 298.15 K, bond dissociation enthalpies in kJ/mol, ±2 kJ/mol)

CPOC(F)(F)F + methane (C) → COPC + fluoroform (FC(F)F): ΔH 79 kJ/mol
  broken: O-C in CPOC(F)(F)F 317, C-H in methane (C) 438
  formed: O-C in COPC 230, C-H in fluoroform (FC(F)F) 446

CC(=O)Nc1cccc(CC[N+](=O)[O-])c1 + hydrogen ([H][H]) → acetamide (CC(N)=O) + O=[N+]([O-])CCc1ccccc1: ΔH -42 kJ/mol
  broken: N-C in CC(=O)Nc1cccc(CC[N+](=O)[O-])c1 462, H-H in hydrogen ([H][H]) 435
  formed: N-H in acetamide (CC(N)=O) 467, C-H in O=[N+]([O-])CCc1ccccc1 472

C#CC1CCC(C)CC1 + hydrogen peroxide (OO) → C#CC1CCC(CO)CC1 + water (O): ΔH -253 kJ/mol
  broken: C-H in C#CC1CCC(C)CC1 426, O-O in hydrogen peroxide (OO) 210
  formed: C-O in C#CC1CCC(CO)CC1 393, H-O in water (O) 496

C=C(C)C(=N)CC(N)=O + water (O) → C=C(C)C(=N)CC(=O)O + ammonia (N): ΔH 13 kJ/mol
  broken: C-N in C=C(C)C(=N)CC(N)=O 423, O-H in water (O) 496
  formed: C-O in C=C(C)C(=N)CC(=O)O 457, N-H in ammonia (N) 449